Electron affinities of radicals, calculated (isolated molecules, 298.15 K, ±0.5 kcal/mol):

radical: anion; electron affinity (kcal/mol)
[C]#Cc1ccc(CC)o1: [C-]#Cc1ccc(CC)o1; 67.4
[CH2]C(=O)Cc1cnco1: [CH2-]C(=O)Cc1cnco1; 51.0
CC(=O)[CH]c1cnco1: CC(=O)[CH-]c1cnco1; 49.2
[C]#CC=CC1CC1C#C: [C-]#CC=CC1CC1C#C; 74.9
[C]#CC1CC1C=CC#C: [C-]#CC1CC1C=CC#C; 70.7
CC([NH])CC(C)(C)C: CC([NH-])CC(C)(C)C; 23.1
CSC(C)(C)[CH]C=O: CSC(C)(C)[CH-]C=O; 49.3
[O]C(=O)CC(=O)OBr: O=C([O-])CC(=O)OBr; 93.4
O=C(O)[CH]C(=O)OBr: O=C(O)[CH-]C(=O)OBr; 80.1
[C]#CC1CCC(O)CC1: [C-]#CC1CCC(O)CC1; 71.5
C#CC1CCC([O])CC1: C#CC1CCC([O-])CC1; 49.0